Reaction thermochemistry, computed (gas phase, 298.15 K, ±0.02 eV)

| reaction | type | heat of reaction (eV) |
| --- | --- | --- |
| C#CC(=O)CC(=C)C + hydrogen bromide (Br) = C#CC(=O)CC(C)CBr | addition of hydrogen bromide to the C=C bond | -0.727 |
| C#CC(=O)CC(=C)C + water (O) = C#CC(O)(O)CC(=C)C | hydration of the carbonyl group | -0.237 |
| C#CC(=O)CC(=C)C + hydrogen chloride (Cl) = C#CC(=O)CC(C)(C)Cl | addition of hydrogen chloride to the C=C bond | -0.746 |
| C#CC(=O)CC(=C)C + chlorine (ClCl) = C#CC(=O)CC(=C)CCl + hydrogen chloride (Cl) | chlorination of a saturated carbon | -1.220 |